**Enthalpies of isomers, computed (gas phase, 298.15 K)**

**C10H10FNO3 (±3 kJ/mol)**

isomer	relative enthalpy (kJ/mol)
O=[N+]([O-])c1ccc(CO/C=C/CF)cc1	482.2
O=CC[C@H](C[N+](=O)[O-])c1ccc(F)cc1	398.9
O=C(CCF)Cc1ccc([N+](=O)[O-])cc1	386.5
O=C(O)[C@H](Nc1ccc(F)cc1)[C@@H]1CO1	208.4
CC(=O)[C@H](Nc1ccc(F)cc1)C(=O)O	82.3
COC(=O)CC(=O)Nc1cccc(F)c1	56.8
CC(=O)O[C@H](F)NC(=O)c1ccccc1	24.2
NC(=O)C[C@H](C(=O)O)c1ccc(F)cc1	0.0

**C6H13N (±0.7 kJ/mol)**

isomer	relative enthalpy (kJ/mol)
C/N=C(/C)C(C)C	6.0
C/N=C(\C)C(C)C	0.0

**C14H19N3O2 (±3 kJ/mol)**

isomer	relative enthalpy (kJ/mol)
C#Cn1ccnc1C(=O)N[C@H]1CCCC[C@@H](O)CC1	168.4
COC(=O)[C@H]1CCC[C@H]2CCCc3cnnnc3[C@@H]21	85.9
O=C(O[C@]12CCCCN[C@H]1CCC2)c1ncccn1	0.0